Calculated heats of reaction (isolated molecules, 298.15 K, ±2 kJ/mol):

reaction	reaction enthalpy (kJ/mol)	Gibbs energy of reaction (kJ/mol)
C=C(C=CCF)C(N)=O + C -> C=CC=CCF + CC(N)=O	14	-2
C=C(C=CCF)C(N)=O + O -> C=C(C(N)=O)C(O)CCF	-46	5
C=C(C=CCN)CC + C -> C=CCC + CC=CCN	37	26
C=C(C=CCN)CC + O -> CCC(C=CCN)CO	-20	26
C=C(C=CCl)C(F)F + O -> C=C(C(F)F)C(O)CCl	-37	11
C=C(C=CCl)C(F)F + BrBr -> FC(F)C(Br)(C=CCl)CBr	-87	-39
C=C(C=CCl)CCl + BrBr -> ClC=CC(Br)(CCl)CBr	-97	-48
C=C(C=CCl)CCl + C -> C=C(C)C=CCl + CCl	9	3